Bonds broken and formed (computed, gas phase, 298.15 K, bond dissociation enthalpies in kJ/mol, ±2 kJ/mol):

CC(=O)C1CC1 + F -> FC1CC1 + CC=O; broken C-C in CC(=O)C1CC1 399.2, F-H in F 570.3; formed C-F in FC1CC1 501.2, C-H in CC=O 372.9; ΔH 969.5 - 874.1 = 95.4 kJ/mol

CON1CCC(F)CC1 + Cl -> FC1CCN(Cl)CC1 + CO; broken N-O in CON1CCC(F)CC1 232.4, Cl-H in Cl 431.1; formed N-Cl in FC1CCN(Cl)CC1 247.3, O-H in CO 438.1; ΔH 663.5 - 685.4 = -21.9 kJ/mol